## Computed conformers (isolated molecules, atoms numbered as in the SMILES, hydrogens last, ±0.004 eV)

### FC(F)(F)OCC(=S)c1cccs1

| conformer | shape | energy above the lowest (eV) |
| --- | --- | --- |
| 1 | F1-C2-O5-C6 -179°; C2-O5-C6-C7 -81°; O5-C6-C7-S8 138°; C6-C7-C9-C10 -2° | 0.000 |
| 2 | F1-C2-O5-C6 57°; C2-O5-C6-C7 173°; O5-C6-C7-S8 122°; C6-C7-C9-C10 -3° | 0.005 |
| 3 | F1-C2-O5-C6 180°; C2-O5-C6-C7 -81°; O5-C6-C7-S8 144°; C6-C7-C9-C10 -177° | 0.059 |
| 4 | F1-C2-O5-C6 -178°; C2-O5-C6-C7 -167°; O5-C6-C7-S8 -128°; C6-C7-C9-C10 179° | 0.064 |
| 5 | F1-C2-O5-C6 -55°; C2-O5-C6-C7 -80°; O5-C6-C7-S8 -67°; C6-C7-C9-C10 -6° | 0.106 |

### C[C@@H]1C[C@@H](NC[C@@](O)(C2CC2)n2ncnn2)S[C@@H]1C#N

| conformer | shape | energy above the lowest (eV) |
| --- | --- | --- |
| 1 | C3-C4-N5-C6 -68°; C4-N5-C6-C7 -159°; N5-C6-C7-O8 43°; C6-C7-O8-H31 -30°; C6-C7-C9-C10 -152°; hydrogen bond N5-H···N16 2.28 Å; hydrogen bond O8-H···N5 2.04 Å | 0.000 |
| 2 | C3-C4-N5-C6 180°; C4-N5-C6-C7 178°; N5-C6-C7-O8 57°; C6-C7-O8-H31 -139°; C6-C7-C9-C10 -87°; hydrogen bond O8-H···N16 2.03 Å | 0.025 |
| 3 | C3-C4-N5-C6 178°; C4-N5-C6-C7 170°; N5-C6-C7-O8 -173°; C6-C7-O8-H31 -158°; C6-C7-C9-C10 -84°; hydrogen bond N5-H···N16 2.22 Å; hydrogen bond O8-H···N13 2.19 Å | 0.045 |
| 4 | C3-C4-N5-C6 180°; C4-N5-C6-C7 178°; N5-C6-C7-O8 54°; C6-C7-O8-H31 -171°; C6-C7-C9-C10 157° | 0.053 |
| 5 | C3-C4-N5-C6 -87°; C4-N5-C6-C7 163°; N5-C6-C7-O8 -171°; C6-C7-O8-H31 -158°; C6-C7-C9-C10 -81°; hydrogen bond O8-H···N16 2.20 Å | 0.141 |

### C[C@@H]1C[C@@H](NC[C@](O)(C2CC2)n2ncnn2)S[C@@H]1C#N

| conformer | shape | energy above the lowest (eV) |
| --- | --- | --- |
| 1 | C3-C4-N5-C6 -180°; C4-N5-C6-C7 164°; N5-C6-C7-O8 -40°; C6-C7-O8-H31 26°; C6-C7-C9-C10 82°; hydrogen bond N5-H···N13 2.24 Å; hydrogen bond O8-H···N5 2.03 Å | 0.000 |
| 2 | C3-C4-N5-C6 -178°; C4-N5-C6-C7 161°; N5-C6-C7-O8 -41°; C6-C7-O8-H31 27°; C6-C7-C9-C10 81°; hydrogen bond N5-H···N13 2.25 Å; hydrogen bond O8-H···N5 2.04 Å | 0.054 |
| 3 | C3-C4-N5-C6 69°; C4-N5-C6-C7 -128°; N5-C6-C7-O8 -44°; C6-C7-O8-H31 52°; C6-C7-C9-C10 90° | 0.125 |
| 4 | C3-C4-N5-C6 -178°; C4-N5-C6-C7 -179°; N5-C6-C7-O8 -57°; C6-C7-O8-H31 134°; C6-C7-C9-C10 89°; hydrogen bond O8-H···N16 2.01 Å | 0.154 |
| 5 | C3-C4-N5-C6 -71°; C4-N5-C6-C7 -173°; N5-C6-C7-O8 -58°; C6-C7-O8-H31 136°; C6-C7-C9-C10 158°; hydrogen bond O8-H···N16 2.02 Å | 0.202 |